Conformers of CCOC(=O)CP(C)C (computed, gas phase, atoms numbered as in the SMILES, hydrogens last, ±0.4 kJ/mol):

{"conformer": "1", "shape": "C1-C2-O3-C4 -178°; C2-O3-C4-O5 -2°; O3-C4-C6-P7 -96°; C4-C6-P7-C8 -59°", "delta_e_kj_per_mol": 0.0}
{"conformer": "2", "shape": "C1-C2-O3-C4 -83°; C2-O3-C4-O5 0°; O3-C4-C6-P7 -98°; C4-C6-P7-C8 44°", "delta_e_kj_per_mol": 0.4}
{"conformer": "3", "shape": "C1-C2-O3-C4 -82°; C2-O3-C4-O5 -4°; O3-C4-C6-P7 -93°; C4-C6-P7-C8 -75°", "delta_e_kj_per_mol": 4.3}
{"conformer": "4", "shape": "C1-C2-O3-C4 -177°; C2-O3-C4-O5 -2°; O3-C4-C6-P7 -96°; C4-C6-P7-C8 -178°", "delta_e_kj_per_mol": 4.3}